**Enthalpies of homolysis of CC=C=CCl (computed, gas phase, 298.15 K, machine-learned potential, ±0.4 kcal/mol)**

bond: radicals formed | enthalpy of homolysis (kcal/mol)
- C-C: methyl radical, [CH3] + [CH]=C=CCl | 78.9
- C-Cl: [CH]=C=CC + chlorine atom, [Cl] | 71.1
- C-H: [CH2]C=C=CCl + hydrogen atom, [H] | 88.4
- C-H: C[C]=C=CCl + hydrogen atom, [H] | 85.6
- C-H: CC=C=[C]Cl + hydrogen atom, [H] | 94.4